**Geometry of CC(C)[C@@H]1COC(=O)[C@H]1c1ccc(Cl)cc1, C13H15ClO2, calculated (gas phase, Å, at the energy minimum)**

31
CC(C)[C@@H]1COC(=O)[C@H]1c1ccc(Cl)cc1
C -1.900 -0.458 0.644
H -1.730 -0.121 2.770
C 0.218 -0.823 -0.817
C -1.157 0.075 1.864
O 1.327 -1.189 -2.971
C 1.711 1.192 -0.620
C 3.601 1.213 0.850
H -1.016 1.154 1.782
C -3.309 0.125 0.596
H -3.901 -0.292 -0.219
H 0.171 -1.839 -0.409
C -1.155 -0.161 -0.654
C 2.802 1.861 -0.084
H -2.619 0.011 -2.293
C -1.886 -0.682 -1.891
H -3.267 1.208 0.464
C 0.339 -0.990 -2.332
C 3.330 -0.091 1.239
H 1.100 1.695 -1.360
H -0.175 -0.378 1.978
O -0.886 -0.881 -2.899
H -2.371 -1.640 -1.688
H -1.032 0.923 -0.750
Cl 4.957 2.044 1.533
H 2.022 -1.764 0.987
H 3.039 2.870 -0.387
C 1.406 -0.113 -0.234
H -1.979 -1.548 0.731
H 3.968 -0.583 1.957
C 2.233 -0.745 0.689
H -3.839 -0.076 1.526

Rotational constants (GHz): 0.819, 0.265, 0.221